## Enthalpies of isomers, computed (isolated molecules, 298.15 K)

### C9H8BrClO2 (±0.6 kcal/mol)

isomer                         enthalpy above the lowest of these (kcal/mol)
O=C(CBr)[C@@H](O)c1ccc(Cl)cc1  18.8
O=C(Cc1ccc(Cl)cc1)[C@@H](O)Br  14.8
O=C(Cc1ccc(Cl)cc1)OCBr         10.6
O=C(O)[C@@H](Br)Cc1ccc(Cl)cc1  0.0

### C8H10O3S (±0.2 kcal/mol)

isomer                     enthalpy above the lowest of these (kcal/mol)
C#CCC(=O)/C=C\CS(C)(=O)=O  0.2
C#CCC(=O)/C=C/CS(C)(=O)=O  0.0

### C7H12BrFO (±0.5 kcal/mol)

isomer                               enthalpy above the lowest of these (kcal/mol)
CC(=O)C[C@@H](Br)CCCF                7.3
C[C@@H]1C[C@@H](F)[C@H](Br)C[C@H]1O  0.0

### C8H15N (±0.19 kcal/mol)

isomer                      enthalpy above the lowest of these (kcal/mol)
C[C@@H]1C[C@@H]1/C=C\N(C)C  4.4
C[C@@H]1C[C@H]1/C=C\N(C)C   4.1
C[C@@H]1C[C@@H]1/C=C/N(C)C  0.9
C[C@@H]1C[C@H]1/C=C/N(C)C   0.0

### C15H12N2 (±0.3 kcal/mol)

isomer                           enthalpy above the lowest of these (kcal/mol)
C(=C/c1cccc2ccccc12)/c1c[nH]cn1  1.8
C(=C\c1cccc2ccccc12)/c1c[nH]cn1  0.0

### C14H16N2O3 (±0.8 kcal/mol)

isomer                                           enthalpy above the lowest of these (kcal/mol)
ONc1ccc(CC[C@@H]2COc3ocnc3C2)cc1                 58.7
C[C@@H](c1cccc(C=O)c1)c1nonc1[C@@H](C)CO         56.7
C=Cc1ccc(O)c2c(OC)cc([C@@H](N)NO)cc12            55.3
O=C(O)[C@@H]1CCC[C@@H]2Cc3ccc(/C=N/O)nc3[C@H]21  16.2
CCO[C@@H](CO)c1ccc2nccc(C(N)=O)c2c1              0.0

### C11H11N (±0.2 kcal/mol)

isomer              enthalpy above the lowest of these (kcal/mol)
N#CC/C=C\Cc1ccccc1  2.2
N#CC/C=C/Cc1ccccc1  0.0

### C15H26N2O4 (±0.3 kcal/mol)

isomer                                             enthalpy above the lowest of these (kcal/mol)
CN([C@@H]1CCCOC1)[C@]1(C(=O)O)CCCCC[C@@H]1/C=N/O   3.2
CN([C@@H]1CCCOC1)[C@@]1(C(=O)O)CCCCC[C@@H]1/C=N/O  3.1
CN([C@@H]1CCCOC1)[C@@]1(C(=O)O)CCCCC[C@H]1/C=N\O   0.2
CN([C@@H]1CCCOC1)[C@@]1(C(=O)O)CCCCC[C@@H]1/C=N\O  0.0